# Electron affinities of radicals (calculated, gas phase, 298.15 K, ±1.9 kJ/mol)

radical: anion | electron affinity (kJ/mol)
[O]CCCOC=CCl: [O-]CCCOC=CCl | 232.8